Bonds broken and formed (calculated, gas phase, 298.15 K, bond dissociation enthalpies in kJ/mol, from a machine-learned potential, ±2 kJ/mol):

CCc1ncc(C)cn1 + ammonia (N) → CCc1ncc(N)cn1 + methane (C): ΔH 14 kJ/mol
  broken: C-C in CCc1ncc(C)cn1 441, N-H in ammonia (N) 449
  formed: C-N in CCc1ncc(N)cn1 438, C-H in methane (C) 438